## Geometry (calculated, gas phase, Å, at the energy minimum)

### O=C(O)c1cccc(CO[C@H]2CCC[C@H]2Oc2cncc(Br)c2)c1, C18H18BrNO4

Rotational constants (GHz): 0.264, 0.169, 0.146

42
O=C(O)c1cccc(CO[C@H]2CCC[C@H]2Oc2cncc(Br)c2)c1 C18H18BrNO4
C -0.47 0.90 -3.43
C -3.24 0.11 -1.12
C 1.08 0.39 1.68
O -3.05 -1.31 -3.56
C -1.58 -1.41 -0.25
C -0.66 -1.17 2.07
H 1.65 1.92 3.07
H 0.23 1.00 1.37
C 1.07 -0.53 -2.53
C -2.44 0.36 1.13
C 3.41 -0.11 1.54
O -1.62 -2.76 -2.64
C 2.28 0.51 0.74
H 3.82 1.09 3.32
H -3.91 1.64 0.22
H -2.46 0.88 2.08
C -2.40 -0.99 -1.29
H -1.65 -3.08 -3.55
H -0.76 -2.23 2.26
O 2.15 -0.18 -0.49
C -2.41 -1.67 -2.61
H -1.16 1.12 -4.23
C 1.67 0.83 3.01
C -0.33 1.76 -2.35
H 4.39 0.20 1.18
H 2.47 1.57 0.56
C 1.26 0.28 -1.40
C -3.26 0.78 0.09
H 1.62 -1.46 -2.60
H 1.09 0.45 3.85
H -3.86 0.43 -1.95
C -1.59 -0.73 0.97
N 0.24 -0.23 -3.51
H -0.91 -2.25 -0.39
C 3.13 0.31 3.00
C 0.54 1.46 -1.31
O 0.70 -0.98 1.71
H -0.89 -0.63 3.00
Br -1.36 3.33 -2.28
H 3.26 -0.53 3.67
H 3.34 -1.19 1.43
H 0.63 2.14 -0.48

### O=C(O)c1cccc(COc2ccc(C#Cc3nnn[nH]3)nc2)c1, C16H11N5O3

Rotational constants (GHz): 0.440, 0.077, 0.070

35
O=C(O)c1cccc(COc2ccc(C#Cc3nnn[nH]3)nc2)c1 C16H11N5O3
C -1.27 0.15 -2.65
C -2.24 -0.84 -2.07
N 1.30 -0.30 7.17
C 0.40 -0.58 3.75
H -1.79 -1.84 -2.03
O 2.42 1.06 -5.54
N -1.65 -0.19 2.62
C -1.84 -0.54 0.25
H 1.27 -1.26 1.33
C -2.35 -0.17 1.51
N 3.10 -0.81 6.11
H 3.04 0.61 -6.13
C -0.51 -0.95 0.17
C 0.51 1.98 -3.79
H -0.20 -1.33 -3.81
N 3.35 -0.67 7.44
N 2.27 -0.37 8.08
H -0.06 -1.22 -0.77
H 0.35 -0.07 7.43
C 0.23 -0.96 1.34
H 1.21 2.68 -4.23
H -3.14 -0.90 -2.67
C 1.61 0.10 -5.05
O -2.71 -0.47 -0.78
H -2.10 1.84 -1.63
C -0.36 -0.58 2.54
H -3.39 0.14 1.57
C -0.30 -0.28 -3.54
C -0.46 2.41 -2.90
C 1.82 -0.57 5.96
C -1.35 1.50 -2.33
C 1.07 -0.58 4.76
C 0.59 0.63 -4.11
H -0.52 3.46 -2.64
O 1.72 -1.06 -5.36

### O=C(O)c1cccc(Cc2cnccn2)c1, C12H10N2O2

Rotational constants (GHz): 1.170, 0.266, 0.241

26
O=C(O)c1cccc(Cc2cnccn2)c1 C12H10N2O2
C -2.70 0.36 -0.71
C -4.09 0.43 1.07
C -3.21 1.27 1.72
C 2.19 -1.12 -0.64
H -0.57 1.53 -1.77
H 0.84 -0.35 -2.11
H -2.49 -0.00 -1.71
C 2.65 -1.04 0.67
N -3.85 -0.03 -0.16
C 1.10 0.75 1.09
O 3.69 -2.89 -1.08
O 2.37 -2.20 -2.76
H 3.43 -1.71 1.00
H -3.42 1.64 2.72
C -0.49 1.58 -0.69
H 0.66 1.48 1.77
H -0.27 2.62 -0.41
C -1.80 1.20 -0.06
C 0.63 0.68 -0.22
H -5.02 0.12 1.53
C 2.10 -0.10 1.53
C 2.73 -2.10 -1.61
H 2.46 -0.03 2.55
H 3.96 -3.48 -1.80
N -2.06 1.66 1.17
C 1.18 -0.26 -1.08

### O=C(O)c1cccc(OCCCO)c1, C10H12O4

Rotational constants (GHz): 1.370, 0.324, 0.268

26
O=C(O)c1cccc(OCCCO)c1 C10H12O4
C 1.80 0.70 -3.38
C -1.30 -0.23 1.77
C 1.30 2.50 -0.10
H -2.11 -3.46 2.70
H 0.19 -0.74 -1.87
H -0.81 -2.55 0.40
H 0.10 1.84 1.56
O -0.79 -0.49 0.46
C 1.75 2.23 -1.38
H -0.46 -0.15 2.47
H -1.85 0.71 1.77
H 1.60 3.40 0.40
C 0.50 0.16 -1.37
H -2.60 -1.16 3.15
C -1.48 -2.72 2.20
C 0.04 0.44 -0.08
C 1.35 1.05 -2.01
H 2.41 2.92 -1.89
H 2.83 1.30 -4.80
H -0.56 -2.63 2.79
O 2.61 1.63 -3.92
H -3.04 -1.45 1.46
C 0.44 1.61 0.56
O -1.21 -3.25 0.92
O 1.49 -0.30 -3.97
C -2.20 -1.38 2.16

### O=C(O)c1cccc(Oc2cc3ccccc3cn2)c1, C16H11NO3

Rotational constants (GHz): 0.795, 0.164, 0.146

31
O=C(O)c1cccc(Oc2cc3ccccc3cn2)c1 C16H11NO3
C -0.37 2.16 -3.90
C -0.65 -0.89 0.06
C -0.10 -1.97 2.12
H -0.67 1.38 2.38
O -0.93 -1.00 -1.27
C -0.32 -2.05 0.73
O 1.89 3.72 -3.71
H -0.23 -2.98 0.19
H -2.24 1.53 -4.74
H -0.22 2.97 -4.60
C 0.46 -2.94 4.26
C 0.25 -3.09 2.92
O 2.66 2.58 -1.94
N -0.78 0.31 0.63
C 1.81 2.74 -2.78
H 1.16 0.71 -1.24
H 2.71 4.18 -3.52
C -1.68 0.32 -3.07
H 0.72 -3.80 4.86
C -0.56 0.39 1.93
C 0.33 -1.68 4.88
H 0.50 -1.58 5.95
H 0.34 -4.06 2.45
C 0.41 0.88 -2.00
H -0.09 0.40 4.60
C 0.00 -0.58 4.14
C -0.22 -0.71 2.74
H -2.55 -0.31 -3.11
C 0.58 1.92 -2.91
C -1.49 1.36 -3.98
C -0.73 0.09 -2.08

### O=C(O)c1cccc2c1CCN2, C9H9NO2

Rotational constants (GHz): 1.543, 0.852, 0.555

21
O=C(O)c1cccc2c1CCN2 C9H9NO2
C 1.06 1.31 1.30
H -1.43 -1.81 -2.69
N 0.26 -0.59 -2.31
H 1.21 1.79 2.25
C 1.97 1.49 0.27
C -1.36 -1.02 -0.64
C -0.71 -1.62 -1.90
C 1.78 0.88 -0.97
O -2.09 -0.32 2.08
H 2.84 2.11 0.43
H -2.23 -0.42 -0.88
H -1.67 -1.78 0.08
H 1.00 -0.91 -2.91
C -1.07 0.31 2.18
H 2.49 1.03 -1.78
H -1.44 0.72 3.96
C -0.26 -0.13 -0.12
H -0.21 -2.55 -1.65
O -0.72 0.91 3.34
C 0.66 0.07 -1.15
C -0.07 0.50 1.11